# Bonds broken and formed (computed, isolated molecules, 298.15 K, bond dissociation enthalpies in kJ/mol, machine-learned potential, ±3 kJ/mol)

c1cnc(-c2ccncc2)c(C2CCC2)c1 + hydrogen, [H][H] -> pyridine, c1ccncc1 + 3-cyclobutylpyridine, c1cncc(C2CCC2)c1
Broken: C-C in c1cnc(-c2ccncc2)c(C2CCC2)c1 462, H-H in hydrogen, [H][H] 435
Formed: C-H in pyridine, c1ccncc1 468, C-H in 3-cyclobutylpyridine, c1cncc(C2CCC2)c1 445
ΔH = 897 - 913 = -16 kJ/mol